Calculated isomers (gas phase, 298.15 K)

C6H11FO2S (±0.2 kcal/mol):

isomer	ΔH relative to the lowest isomer listed (kcal/mol)
CS(=O)(=O)[C@H]1CC[C@@H](F)C1	1.0
CS(=O)(=O)[C@H]1CC[C@H](F)C1	0.0

C12H13F3N2OSi (±0.8 kcal/mol):

isomer	ΔH relative to the lowest isomer listed (kcal/mol)
C[Si](C)(C)c1cccc2nncc(OC(F)(F)F)c12	36.0
C[Si](C)(C)c1cccc2cnc(OC(F)(F)F)nc12	0.0

C11H10F4O2 (±0.7 kcal/mol):

isomer	ΔH relative to the lowest isomer listed (kcal/mol)
COC(=O)[C@H](F)Cc1ccc(C(F)(F)F)cc1	14.6
CC(=O)O[C@H](CF)c1ccc(C(F)(F)F)cc1	10.9
O=C(O)CC[C@H](F)c1ccc(C(F)(F)F)cc1	0.0
CC(=O)O[C@H](CC(F)(F)F)c1ccc(F)cc1	7.1
COC(=O)C[C@H](F)c1ccc(C(F)(F)F)cc1	12.0

C13H10N6O2S (±0.3 kcal/mol):

isomer	ΔH relative to the lowest isomer listed (kcal/mol)
O=C(c1ccc2ncsc2c1)c1nncc(CN/C=N/O)n1	1.4
O=C(c1ccc2ncsc2c1)c1nncc(CN/C=N\O)n1	0.0

C7H16O2S (±0.2 kcal/mol):

isomer	ΔH relative to the lowest isomer listed (kcal/mol)
CC(C)C[C@H](CO)[S@@](C)=O	0.2
CC(C)C[C@H](CO)[S@](C)=O	0.0

C6H10O5S (±0.2 kcal/mol):

isomer	ΔH relative to the lowest isomer listed (kcal/mol)
CS(=O)(=O)[C@H]1CO[C@@H](C(=O)O)C1	0.2
CS(=O)(=O)[C@H]1CO[C@H](C(=O)O)C1	0.0